Conformers of CS(=O)(=O)c1c[nH]cc1OCc1nnno1 (computed, gas phase, atoms numbered as in the SMILES, hydrogens last, ±0.1 kcal/mol):

conformer: shape | energy above the lowest (kcal/mol)
1: C1-S2-C5-C6 -116°; C8-C9-O10-C11 -102°; C9-O10-C11-C12 -165°; O10-C11-C12-N13 -131° | 0.00
2: C1-S2-C5-C6 -117°; C8-C9-O10-C11 -102°; C9-O10-C11-C12 -169°; O10-C11-C12-N13 -129° | 0.02
3: C1-S2-C5-C6 111°; C8-C9-O10-C11 102°; C9-O10-C11-C12 -91°; O10-C11-C12-N13 -123° | 0.08
4: C1-S2-C5-C6 117°; C8-C9-O10-C11 1°; C9-O10-C11-C12 -71°; O10-C11-C12-N13 130° | 0.55
5: C1-S2-C5-C6 -117°; C8-C9-O10-C11 -2°; C9-O10-C11-C12 -70°; O10-C11-C12-N13 124° | 1.19